# Calculated vibrations (gas phase, harmonic)

## FC(F)(F)[C@H]1C[C@@H]2CC[C@H](S)C[C@@H]2C1, C10H15F3S

Frequencies (harmonic, cm-1): 25, 64, 92, 114, 174, 198, 212, 232, 277, 305, 315, 352, 361, 420, 465, 513, 524, 572, 602, 616, 651, 703, 731, 801, 808, 837, 857, 881, 911, 935, 958, 981, 986, 1024, 1051, 1069, 1070, 1117, 1124, 1126, 1137, 1171, 1195, 1205, 1231, 1240, 1255, 1282, 1303, 1308, 1317, 1322, 1328, 1350, 1353, 1367, 1383, 1389, 1408, 1412, 1426, 1480, 1489, 1494, 1501, 1511, 2699, 3010, 3019, 3028, 3033, 3039, 3062, 3073, 3076, 3078, 3079, 3080, 3088, 3113, 3130
Zero-point energy: 150.8 kcal/mol
Entropy at 298.15 K (vibrations below 60 cm^-1 counted as 60): 471.4 J/(mol K)
Rotational constants (GHz): 1.226, 0.340, 0.313

## FC(F)(F)[C@H]1C[C@@H]2CC[C@@H](S)C[C@H]2C1, C10H15F3S

Frequencies (harmonic, cm-1): 32, 65, 86, 136, 171, 201, 217, 244, 259, 276, 323, 329, 368, 415, 444, 482, 504, 523, 578, 591, 660, 662, 742, 788, 809, 855, 879, 914, 930, 947, 961, 968, 998, 1046, 1069, 1083, 1095, 1110, 1130, 1136, 1160, 1173, 1201, 1210, 1215, 1255, 1262, 1285, 1296, 1306, 1308, 1312, 1328, 1329, 1351, 1357, 1371, 1384, 1411, 1411, 1425, 1485, 1492, 1499, 1499, 1508, 2692, 2976, 2996, 3014, 3016, 3020, 3036, 3053, 3054, 3075, 3086, 3090, 3096, 3113, 3120
Zero-point energy: 150.5 kcal/mol
Entropy at 298.15 K (vibrations below 60 cm^-1 counted as 60): 473.8 J/(mol K)
Rotational constants (GHz): 1.576, 0.264, 0.246

## C#CCC[C@H](O)[C@H](O)C#N, C7H9NO2

Frequencies (harmonic, cm-1): 35, 84, 112, 132, 184, 215, 242, 318, 335, 346, 391, 406, 466, 484, 546, 598, 652, 669, 738, 824, 826, 896, 943, 1021, 1067, 1089, 1116, 1148, 1220, 1243, 1264, 1296, 1351, 1362, 1374, 1406, 1441, 1447, 1480, 1486, 2171, 2289, 3003, 3044, 3049, 3091, 3093, 3108, 3456, 3775, 3780
Zero-point energy: 94.5 kcal/mol
Entropy at 298.15 K (vibrations below 60 cm^-1 counted as 60): 424.5 J/(mol K)
Rotational constants (GHz): 2.369, 0.766, 0.707

## FC(F)(F)O[C@H]1CCCNC[C@@H]1OC(F)(F)F, C8H11F6NO2

Frequencies (harmonic, cm-1): 32, 38, 41, 58, 80, 95, 170, 178, 200, 255, 259, 280, 349, 382, 391, 412, 456, 464, 486, 505, 524, 586, 619, 633, 635, 664, 680, 697, 780, 822, 849, 873, 897, 928, 946, 953, 1006, 1057, 1076, 1091, 1099, 1145, 1175, 1178, 1189, 1210, 1221, 1252, 1273, 1277, 1292, 1307, 1313, 1335, 1351, 1356, 1377, 1389, 1402, 1416, 1432, 1451, 1479, 1488, 1498, 1503, 1510, 2946, 2978, 3036, 3040, 3077, 3085, 3089, 3099, 3113, 3116, 3580
Zero-point energy: 130.8 kcal/mol
Entropy at 298.15 K (vibrations below 60 cm^-1 counted as 60): 524.4 J/(mol K)
Rotational constants (GHz): 0.484, 0.433, 0.258

## CN[C@H]1C[C@@H](C(=O)OC)c2nnsc21, C8H11N3O2S

Frequencies (harmonic, cm-1): 23, 70, 80, 107, 138, 149, 158, 196, 227, 251, 286, 314, 334, 376, 422, 468, 522, 564, 586, 660, 665, 730, 782, 800, 838, 869, 886, 935, 979, 1016, 1035, 1049, 1073, 1152, 1169, 1175, 1185, 1187, 1210, 1219, 1241, 1274, 1278, 1302, 1327, 1355, 1388, 1397, 1459, 1480, 1483, 1497, 1501, 1507, 1512, 1518, 1536, 1780, 2971, 3064, 3070, 3070, 3080, 3115, 3127, 3138, 3155, 3188, 3504
Zero-point energy: 123.2 kcal/mol
Entropy at 298.15 K (vibrations below 60 cm^-1 counted as 60): 481.1 J/(mol K)
Rotational constants (GHz): 0.902, 0.505, 0.387

## COC[C@]1(C(=O)OC)CC[C@@H]2C[C@H](F)N[C@H]2C1, C12H20FNO3

Frequencies (harmonic, cm-1): 50, 55, 56, 75, 90, 103, 116, 158, 177, 193, 218, 243, 258, 273, 295, 328, 347, 355, 388, 408, 448, 487, 489, 531, 545, 597, 694, 712, 782, 801, 816, 832, 851, 872, 903, 950, 959, 970, 996, 1002, 1016, 1036, 1069, 1096, 1116, 1126, 1142, 1157, 1162, 1171, 1173, 1185, 1186, 1201, 1220, 1228, 1241, 1260, 1272, 1285, 1312, 1315, 1320, 1332, 1348, 1362, 1373, 1387, 1396, 1412, 1419, 1433, 1461, 1476, 1480, 1488, 1492, 1495, 1499, 1500, 1505, 1509, 1513, 1528, 1796, 2966, 2994, 3002, 3017, 3030, 3034, 3042, 3053, 3059, 3064, 3070, 3081, 3087, 3114, 3114, 3129, 3143, 3146, 3176, 3557
Zero-point energy: 201.3 kcal/mol
Entropy at 298.15 K (vibrations below 60 cm^-1 counted as 60): 551.4 J/(mol K)
Rotational constants (GHz): 0.792, 0.266, 0.248